Deprotonation enthalpies of OCn1cccn1, calculated (isolated molecules, 298.15 K, machine-learned potential, ±0.4 kcal/mol):

| ion formed | atom | deprotonation enthalpy (kcal/mol) |
| --- | --- | --- |
| [O-]Cn1cccn1 | O | 357.2 |